Computed bonds broken and formed (gas phase, 298.15 K, bond dissociation enthalpies in kcal/mol, machine-learned potential, ±0.5 kcal/mol)

C#CCCOC=CC#N + OO → C#CCO + N#CC=COCO
Broken: C-C in C#CCCOC=CC#N 78.6, O-O in OO 50.1
Formed: C-O in C#CCO 80.6, C-O in N#CC=COCO 99.4
ΔH = 128.7 - 180.0 = -51.3 kcal/mol